## Geometry (computed, isolated molecules, Å, at the energy minimum)

### CC(=O)Cc1cc([C@H]2CO2)no1, C8H9NO3

21
C8H9NO3
C 0.9577 2.1858 -1.7033
C -1.4461 -2.0126 1.5616
H -2.0918 0.0209 1.5607
C 0.3786 -0.6153 0.5229
H 2.1418 2.5583 -3.5243
H 0.6278 -2.0518 2.0458
C 0.0229 -1.9144 1.1470
O 0.2035 1.9528 -2.8940
H 0.1307 -0.7096 -1.6504
H 0.2284 -2.7342 0.4642
C 0.7626 1.1945 -0.6321
H -3.0478 -1.0688 2.5956
H 1.9688 0.7839 -3.0663
N 0.9630 1.5363 0.6150
C 1.6213 1.8028 -2.9513
O 0.7275 0.3827 1.3584
H 1.0049 3.2168 -1.3783
C -2.0490 -0.8214 2.2521
C 0.3814 -0.1689 -0.7564
H -1.4214 -0.5102 3.0868
O -2.0649 -3.0276 1.3464

Rotational constants (GHz): 2.248, 0.461, 0.432

### C#C[C@H](Cc1ccncc1)OC(C)=O, C11H11NO2

25
C11H11NO2
O 1.6896 0.8044 1.2749
N -3.3415 -1.4996 -1.9998
C 0.5530 -0.3855 -0.5180
H -3.5549 0.4727 -2.5375
C 1.9540 2.0378 0.7913
C 0.4227 0.2519 0.8689
C -1.6353 0.1523 -1.6300
H -1.3223 1.1836 -1.7293
C -2.8859 -0.2465 -2.0831
H -0.3057 1.0615 0.8246
C 0.0316 -0.7196 1.8860
C -1.2577 -2.0974 -0.9594
H -0.6485 -2.8717 -0.5140
C -2.5257 -2.3977 -1.4439
C -0.7897 -0.7918 -1.0523
H 3.5212 3.4654 0.8074
H 3.1746 2.7195 2.3833
C -0.3073 -1.5484 2.6909
H 1.2220 -1.2422 -0.4465
H -0.6073 -2.2687 3.4109
O 1.2132 2.6349 0.0536
C 3.2645 2.5419 1.3132
H 4.0398 1.7944 1.1660
H 1.0013 0.3582 -1.1753
H -2.9056 -3.4095 -1.3821

Rotational constants (GHz): 1.368, 0.386, 0.324

### O=C[C@H](/C=C/c1ccco1)B(O)O, C8H9BO4

22
C8H9BO4
O -0.8142 -1.4910 -3.0125
H -2.7622 -0.3561 -0.8534
C 1.7001 2.3857 2.3578
H 1.4328 2.8397 3.2936
H -0.9015 -3.0120 -1.8734
H 3.2115 1.3207 -0.3379
O -1.2328 -3.3032 -1.0116
C -0.8812 0.1000 -0.0161
H -2.2879 -3.3516 1.1590
O -2.3378 -2.4354 0.8773
B -1.7658 -2.2552 -0.3441
H 3.7809 2.8068 1.8983
H 0.8788 0.0484 -1.1852
C 2.8458 2.3461 1.6357
C 1.2421 1.1999 0.5774
C -1.7452 -0.7618 -0.9054
C 0.3964 0.4075 -0.2830
C 2.5487 1.5730 0.4709
O 0.7111 1.6943 1.7313
H -1.3286 0.4474 0.9054
C -1.2947 -0.6087 -2.3314
H -1.3963 0.4054 -2.7527

Rotational constants (GHz): 1.586, 0.380, 0.338

### O=C[C@H](/C=C\c1ccco1)B(O)O, C8H9BO4

22
C8H9BO4
H 0.0896 -1.9017 -2.3813
O -1.2194 -1.6212 2.0510
H 0.3636 4.1596 0.5001
B -1.2074 -1.4710 0.7054
O 0.1901 0.8977 0.4712
H 0.1654 2.0289 2.2017
C 0.3196 3.1143 0.2526
O -2.3289 -1.0728 0.0508
C 0.2218 2.0876 1.1308
C 0.1331 -1.2280 -1.5364
C 0.3509 2.5232 -1.0475
C 1.3442 -1.5951 0.6303
C 0.2375 0.0828 -1.8090
O 1.4899 -1.9614 1.7769
H 0.0329 -2.9302 -0.2676
H 0.4209 3.0251 -1.9962
H -0.3467 -1.8913 2.3698
H 0.2835 0.3952 -2.8436
H -3.0500 -0.9158 0.6647
C 0.2682 1.1743 -0.8663
C 0.0855 -1.8391 -0.1674
H 2.1558 -1.0609 0.1100

Rotational constants (GHz): 1.193, 0.639, 0.613

### N#C[C@H]1C[C@H](C(N)=O)CCC1=O, C8H10N2O2

22
C8H10N2O2
C 1.3755 -0.8443 1.0297
H -1.1867 1.9307 -0.1484
H -2.5620 -0.7026 -3.0774
H -0.4282 1.0846 2.0471
N -0.2881 -2.0377 2.6655
C -0.4918 -0.0872 -0.5049
H 0.5571 2.4869 1.5994
C 1.5507 0.6201 1.4587
O -0.2798 0.2820 -2.8581
C -0.9721 -0.1257 -1.9452
C 0.3093 1.4623 1.3338
H 0.6501 -1.9236 -0.6972
C 0.4684 -1.5258 1.9554
H -1.2432 -0.5353 0.1520
N -2.2164 -0.6301 -2.1379
C 0.8066 -0.8867 -0.4003
C -0.2561 1.3662 -0.0882
H -2.7533 -1.0132 -1.3849
H 1.5388 -0.4523 -1.0816
H 0.4410 1.8143 -0.7981
O 2.6276 1.0391 1.8026
H 2.3526 -1.3217 1.0779

Rotational constants (GHz): 1.491, 0.666, 0.557

### C#C[C@]12CCCC[C@H]1CC[C@H]2NS(=O)(=O)c1cocn1, C14H18N2O3S

38
C14H18N2O3S
H 0.7665 2.3999 -1.7503
C 0.2700 1.9601 2.6703
O -0.7214 -1.4586 -3.5111
C -1.4103 -1.8827 1.0426
O -0.0095 -4.4655 -0.5364
C -1.2146 1.5735 0.6460
C -0.2634 2.1046 -1.5504
H -2.2387 1.2990 0.3786
C -0.3110 0.3988 0.2010
C 1.1567 -3.9188 -0.1174
C -0.3854 -3.6878 -1.5884
H -1.6554 1.0173 2.6642
H 1.5829 1.4227 0.3092
H 0.2525 2.0773 3.7543
N 0.7363 -0.0810 -2.0789
C -1.1584 1.8410 2.1457
H 1.6937 0.1321 -1.8444
H -1.8601 -2.7839 1.3801
C -0.7833 2.7429 -0.2508
H 0.0029 3.3240 0.2301
H -1.6173 3.4204 -0.4246
H -1.7256 2.7465 2.3718
C 0.5588 -2.7380 -1.7465
H -1.2617 0.1838 -1.7257
C -0.3232 0.5795 -1.3388
H -1.3070 -3.9170 -2.0866
H 0.7470 2.8580 2.2683
H 1.6340 -4.3845 0.7256
C -0.8944 -0.8704 0.6352
C 1.1095 0.5498 0.7710
N 1.5528 -2.8961 -0.7915
H -0.8450 2.3828 -2.4265
C 1.0950 0.7381 2.2832
O 1.7664 -1.5754 -3.6864
S 0.5753 -1.4466 -2.9193
H 2.1177 0.8359 2.6490
H 1.6974 -0.3280 0.4970
H 0.6700 -0.1538 2.7508

Rotational constants (GHz): 0.537, 0.263, 0.212